**Conformers (computed, isolated molecules, atoms numbered as in the SMILES, hydrogens last, from a machine-learned potential, ±0.4 kJ/mol)**

CC#C/C=C/C=C/C=C/C

| conformer | shape | relative energy (kJ/mol) |
| --- | --- | --- |
| 1 | C4-C5-C6-C7 180°; C6-C7-C8-C9 180° | 0.00 |
| 2 | C4-C5-C6-C7 180°; C6-C7-C8-C9 -28° | 13.38 |
| 3 | C4-C5-C6-C7 -29°; C6-C7-C8-C9 -31° | 26.81 |

CC#C/C=C/C=C/C=C\C

| conformer | shape | relative energy (kJ/mol) |
| --- | --- | --- |
| 1 | C4-C5-C6-C7 -180°; C6-C7-C8-C9 -180° | 0.00 |
| 2 | C4-C5-C6-C7 179°; C6-C7-C8-C9 -36° | 13.48 |
| 3 | C4-C5-C6-C7 -26°; C6-C7-C8-C9 180° | 13.95 |
| 4 | C4-C5-C6-C7 -29°; C6-C7-C8-C9 -36° | 27.04 |
| 5 | C4-C5-C6-C7 -25°; C6-C7-C8-C9 39° | 29.04 |